Computed conformers of C[S@](=O)[C@@H]1C(=O)NC(=O)[C@@H]1[SiH3] (gas phase, atoms numbered as in the SMILES, hydrogens last, from a machine-learned potential, ±0.1 kcal/mol)

conformer	shape	relative energy (kcal/mol)
1	C1-S2-C4-C5 -79°	0.00
2	C1-S2-C4-C5 -165°	0.90
3	C1-S2-C4-C5 35°	4.31